## Geometry, calculated (gas phase, Å, at the energy minimum)

### O=CN(CO)Cc1cccs1, C7H9NO2S

Rotational constants (GHz): 2.097, 0.546, 0.491

20
O=CN(CO)Cc1cccs1
H 1.2807 0.7163 2.3883
H -0.3343 -1.0267 1.4610
C 0.9428 1.3245 1.5623
N -0.7809 -1.0453 -0.5885
H 0.4008 -1.4931 -2.2129
C -1.9223 -1.5852 -1.0871
O 0.7397 -2.8607 -0.7042
H 0.1143 -3.4298 -1.1634
C -0.0162 0.9108 0.6813
C 0.8465 3.1670 0.1663
H 2.2029 3.1269 1.8422
H 1.0359 4.1247 -0.2878
C 0.4648 -1.5505 -1.1282
S -0.3096 2.1058 -0.5209
C 1.4386 2.6257 1.2697
H 1.2707 -0.9178 -0.7674
H -2.8335 -1.2128 -0.5972
H -1.8170 -0.2072 0.9806
C -0.7761 -0.3778 0.7007
O -1.9477 -2.3948 -1.9947

### Nc1ccc(/C=N/CCc2ccccc2)cc1, C15H16N2

Rotational constants (GHz): 0.865, 0.249, 0.215

33
Nc1ccc(/C=N/CCc2ccccc2)cc1
N -5.2613 0.2062 -1.2603
C -1.2490 -0.9166 -0.7283
H 3.1287 0.5511 -1.5757
C 1.6274 1.8434 2.8098
H -3.3172 0.4759 -3.0348
C -2.9993 0.0183 -2.1067
C 2.4206 -1.3822 -0.9760
C 0.1522 -1.2745 -0.5049
C 1.1069 2.1415 1.5551
H -4.2373 -0.9614 0.8941
H 3.0916 0.7043 3.8913
H 2.8966 -1.9137 -1.8005
C -3.5209 -0.7881 0.1017
H -1.8738 -1.5853 1.2104
C 2.6829 0.6228 0.5174
H 4.2542 -0.3464 -0.5581
C -3.9419 -0.2066 -1.0945
H -5.5673 0.2637 -2.2167
H 1.2206 2.3147 3.6934
H 0.3807 -1.7305 0.4667
C 1.6317 1.5353 0.4190
C 3.1966 0.3326 1.7814
H 0.2895 2.8426 1.4605
H 1.2166 1.7605 -0.5546
C 3.2026 -0.0915 -0.6980
C -2.1891 -1.1374 0.2763
H 4.0155 -0.3704 1.8729
N 1.0652 -1.0583 -1.3651
C -1.6749 -0.3316 -1.9249
H -5.9297 -0.2737 -0.6821
H -0.9463 -0.1585 -2.7042
H 2.4517 -2.0231 -0.0850
C 2.6765 0.9371 2.9206

### Nc1ccc(/C=N\CCc2ccccc2)cc1, C15H16N2

Rotational constants (GHz): 0.676, 0.422, 0.323

33
Nc1ccc(/C=N\CCc2ccccc2)cc1
C -0.2867 2.6844 1.5130
H -2.2995 -4.3107 0.5894
H -2.0547 0.9280 -0.5435
C 2.6549 1.3060 -0.4685
N -2.3948 -3.3708 0.9352
C -0.8026 -2.7062 -0.7694
H 0.5842 -1.9876 -2.2251
N 1.1833 1.0569 -2.3796
H 1.9272 -0.5756 -1.2018
H 3.5481 0.8816 -0.0065
H -0.7562 1.3354 -2.7838
C 0.2757 0.5164 2.3859
H -1.3331 1.7322 3.1291
H -3.0994 -0.8124 0.8435
C 1.5664 1.4501 0.5597
H -3.3376 -3.1824 1.2314
C -0.6350 -0.3916 -1.4620
C 2.2244 0.3881 -1.6182
H 2.9180 2.2821 -0.8766
C -0.0367 0.7092 -2.2564
C 0.7520 2.5803 0.5918
H 3.0711 0.2300 -2.2861
C 1.3128 0.4197 1.4672
H -0.4585 -3.7299 -0.8444
C -2.2916 -1.0716 0.1711
H 0.9319 3.3807 -0.1141
H -0.9048 3.5717 1.5273
C -1.8455 -2.3927 0.1052
C -0.2083 -1.7181 -1.5403
C -1.7011 -0.0929 -0.6127
H 0.0921 -0.2938 3.0779
H 1.9316 -0.4692 1.4489
C -0.5276 1.6527 2.4124